Enthalpies of homolysis, computed (gas phase, 298.15 K, some bonds left out, ±0.02 eV):

FC(F)(F)C1CCC(Cc2ccccc2)C1

bond: radicals formed; enthalpy of homolysis (eV)
- C-F: [F] (fluorine atom) + F[C](F)C1CCC(Cc2ccccc2)C1; 5.554
- C-C: F[C](F)F + [CH]1CCC(Cc2ccccc2)C1; 4.296
- C-C: FC(F)(F)C1C[CH]CC1 + [CH2]c1ccccc1 (benzyl radical); 3.268
- C-C: [CH2]C1CCC(C(F)(F)F)C1 + [c]1ccccc1 (phenyl radical); 4.476
- C-H: FC(F)(F)[C]1CCC(Cc2ccccc2)C1 + [H] (hydrogen atom); 4.239
- C-H: FC(F)(F)C1[CH]CC(Cc2ccccc2)C1 + [H] (hydrogen atom); 4.232
- C-H: FC(F)(F)C1C[CH]C(Cc2ccccc2)C1 + [H] (hydrogen atom); 4.232
- C-H: FC(F)(F)C1CC[C](Cc2ccccc2)C1 + [H] (hydrogen atom); 4.149
- C-H: FC(F)(F)C1CCC([CH]c2ccccc2)C1 + [H] (hydrogen atom); 3.836
- C-H: FC(F)(F)C1CCC(Cc2[c]cccc2)C1 + [H] (hydrogen atom); 4.878
- C-H: FC(F)(F)C1CCC(Cc2c[c]ccc2)C1 + [H] (hydrogen atom); 4.881
- C-H: FC(F)(F)C1CCC(Cc2cc[c]cc2)C1 + [H] (hydrogen atom); 4.898
- C-H: FC(F)(F)C1[CH]C(Cc2ccccc2)CC1 + [H] (hydrogen atom); 4.250

NC(CCO)CC(F)(F)F

- C-N: [NH2] (amino radical) + OCC[CH]CC(F)(F)F; 3.762
- C-C: N[CH]CC(F)(F)F + [CH2]CO; 3.601
- C-C: [CH2]C(N)CC(F)(F)F + [CH2]O; 3.824
- C-O: [CH2]CC(N)CC(F)(F)F + [OH] (hydroxyl radical); 4.103
- C-C: N[CH]CCO + [CH2]C(F)(F)F; 3.721
- C-C: [CH2]C(N)CCO + F[C](F)F; 4.325
- C-F: NC(CCO)C[C](F)F + [F] (fluorine atom); 5.478
- N-H: [NH]C(CCO)CC(F)(F)F + [H] (hydrogen atom); 4.418
- C-H: N[C](CCO)CC(F)(F)F + [H] (hydrogen atom); 3.924
- C-H: NC([CH]CO)CC(F)(F)F + [H] (hydrogen atom); 4.377
- C-H: NC(C[CH]O)CC(F)(F)F + [H] (hydrogen atom); 4.153
- O-H: NC(CC[O])CC(F)(F)F + [H] (hydrogen atom); 4.588
- C-H: NC([CH]C(F)(F)F)CCO + [H] (hydrogen atom); 4.368

CC(=O)c1cccc(C=CCC(F)(F)F)c1

- C-C: [CH3] (methyl radical) + O=[C]c1cccc(C=CCC(F)(F)F)c1; 3.696
- C-C: C[C]=O (acetyl radical) + FC(F)(F)CC=Cc1c[c]ccc1; 4.243
- C-C: CC(=O)c1c[c]ccc1 + [CH]=CCC(F)(F)F; 5.080
- C-C: [CH]=Cc1cccc(C(C)=O)c1 + [CH2]C(F)(F)F; 4.548
- C-C: [CH2]C=Cc1cccc(C(C)=O)c1 + F[C](F)F; 3.554
- C-F: CC(=O)c1cccc(C=CC[C](F)F)c1 + [F] (fluorine atom); 5.546
- C-H: [CH2]C(=O)c1cccc(C=CCC(F)(F)F)c1 + [H] (hydrogen atom); 4.191
- C-H: CC(=O)c1[c]ccc(C=CCC(F)(F)F)c1 + [H] (hydrogen atom); 4.870
- C-H: CC(=O)c1c[c]cc(C=CCC(F)(F)F)c1 + [H] (hydrogen atom); 4.898
- C-H: CC(=O)c1cc[c]c(C=CCC(F)(F)F)c1 + [H] (hydrogen atom); 4.870
- C-H: CC(=O)c1cccc([C]=CCC(F)(F)F)c1 + [H] (hydrogen atom); 4.535
- C-H: CC(=O)c1cccc(C=[C]CC(F)(F)F)c1 + [H] (hydrogen atom); 4.757
- C-H: CC(=O)c1cccc(C=C[CH]C(F)(F)F)c1 + [H] (hydrogen atom); 3.688
- C-H: CC(=O)c1[c]c(C=CCC(F)(F)F)ccc1 + [H] (hydrogen atom); 4.830

O=CCCC(=O)c1ccc(F)cc1

- C-C: [CH]=O (formyl radical) + [CH2]CC(=O)c1ccc(F)cc1; 3.680
- C-C: [CH2]C=O + [CH2]C(=O)c1ccc(F)cc1; 3.420
- C-C: [CH2]CC=O + O=[C]c1ccc(F)cc1; 3.701
- C-C: O=[C]CCC=O + Fc1cc[c]cc1; 4.342
- C-F: O=CCCC(=O)c1cc[c]cc1 + [F] (fluorine atom); 5.500
- C-H: O=[C]CCC(=O)c1ccc(F)cc1 + [H] (hydrogen atom); 3.910
- C-H: O=C[CH]CC(=O)c1ccc(F)cc1 + [H] (hydrogen atom); 3.984
- C-H: O=CC[CH]C(=O)c1ccc(F)cc1 + [H] (hydrogen atom); 4.040
- C-H: O=CCCC(=O)c1[c]cc(F)cc1 + [H] (hydrogen atom); 4.859
- C-H: O=CCCC(=O)c1c[c]c(F)cc1 + [H] (hydrogen atom); 4.997

C=CCC=CC1CC1N

- C-C: [CH]=C (vinyl radical) + [CH2]C=CC1CC1N; 3.669
- C-C: [CH2]C=C (allyl radical) + [CH]=CC1CC1N; 3.772
- C-C: [CH]=CCC=C + NC1[CH]C1; 4.826
- C-N: C=CCC=CC1[CH]C1 + [NH2] (amino radical); 4.150
- C-H: [CH]=CCC=CC1CC1N + [H] (hydrogen atom); 4.832
- C-H: C=[C]CC=CC1CC1N + [H] (hydrogen atom); 4.697
- C-H: C=C[CH]C=CC1CC1N + [H] (hydrogen atom); 3.311
- C-H: C=CC[C]=CC1CC1N + [H] (hydrogen atom); 4.728
- C-H: C=CCC=[C]C1CC1N + [H] (hydrogen atom); 4.642
- C-H: C=CCC=C[C]1CC1N + [H] (hydrogen atom); 4.184
- C-H: C=CCC=CC1[CH]C1N + [H] (hydrogen atom); 4.708
- C-H: C=CCC=CC1C[C]1N + [H] (hydrogen atom); 4.269
- N-H: C=CCC=CC1CC1[NH] + [H] (hydrogen atom); 4.136

O=C(CBr)SC[N+](=O)[O-]

- C-C: O=[C]SC[N+](=O)[O-] + [CH2]Br; 3.493
- C-Br: [CH2]C(=O)SC[N+](=O)[O-] + [Br] (bromine atom); 2.691
- C-S: O=[C]CBr + O=[N+]([O-])C[S]; 3.196
- C-S: O=C([S])CBr + [CH2][N+](=O)[O-]; 3.127
- C-H: O=C([CH]Br)SC[N+](=O)[O-] + [H] (hydrogen atom); 3.976
- C-H: O=C(CBr)S[CH][N+](=O)[O-] + [H] (hydrogen atom); 4.170
- C-N: [CH2]SC(=O)CBr + O=[N+][O-]; 2.237

CC(C)(C)c1cncc2cnccc12

- C-C: [CH3] (methyl radical) + C[C](C)c1cncc2cnccc12; 3.242
- C-C: C[C](C)C (tert-butyl radical) + [c]1cncc2cnccc12; 4.182
- C-H: [CH2]C(C)(C)c1cncc2cnccc12 + [H] (hydrogen atom); 4.344
- C-H: CC(C)(C)c1[c]ncc2cnccc12 + [H] (hydrogen atom); 4.614
- C-H: CC(C)(C)c1cn[c]c2cnccc12 + [H] (hydrogen atom); 4.616
- C-H: CC(C)(C)c1cncc2[c]nccc12 + [H] (hydrogen atom); 4.615
- C-H: CC(C)(C)c1cncc2cn[c]cc12 + [H] (hydrogen atom); 4.715
- C-H: CC(C)(C)c1cncc2cnc[c]c12 + [H] (hydrogen atom); 4.770

FN1CCOC(C(F)(F)F)C1

- F-N: [F] (fluorine atom) + FC(F)(F)C1C[N]CCO1; 3.054
- C-C: FN1C[CH]OCC1 + F[C](F)F; 4.098
- C-F: F[C](F)C1CN(F)CCO1 + [F] (fluorine atom); 5.510
- C-H: FN1[CH]COC(C(F)(F)F)C1 + [H] (hydrogen atom); 4.227
- C-H: FN1C[CH]OC(C(F)(F)F)C1 + [H] (hydrogen atom); 4.245
- C-H: FN1CCO[C](C(F)(F)F)C1 + [H] (hydrogen atom); 4.197